## Computed heats of reaction (isolated molecules, 298.15 K, machine-learned potential, ±0.8 kcal/mol)

{"reaction": "ON=Cc1cccnc1 + O[N+](=O)[O-] ⇌ O=[N+]([O-])c1ncccc1C=NO + O", "type": "nitration of the aromatic ring with nitric acid", "reaction_enthalpy_kcal_per_mol": -25.3, "gibbs_energy_of_reaction_kcal_per_mol": -24.1}
{"reaction": "ON=Cc1cccnc1 + ClCl ⇌ ON=Cc1cncc(Cl)c1 + Cl", "type": "chlorination of the aromatic ring", "reaction_enthalpy_kcal_per_mol": -28.3, "gibbs_energy_of_reaction_kcal_per_mol": -27.8}
{"reaction": "ON=Cc1cccnn1 + O[N+](=O)[O-] ⇌ O=[N+]([O-])c1cnnc(C=NO)c1 + O", "type": "nitration of the aromatic ring with nitric acid", "reaction_enthalpy_kcal_per_mol": -25.4, "gibbs_energy_of_reaction_kcal_per_mol": -24.0}
{"reaction": "ON=Cc1cccnn1 + ClCl ⇌ ON=Cc1ccc(Cl)nn1 + Cl", "type": "chlorination of the aromatic ring", "reaction_enthalpy_kcal_per_mol": -29.1, "gibbs_energy_of_reaction_kcal_per_mol": -28.5}
{"reaction": "ON=Cc1ccnc2ccc(NCc3ccccc3)nc12 + [H][H] ⇌ ONCc1ccnc2ccc(NCc3ccccc3)nc12", "type": "hydrogenation of the C=N bond", "reaction_enthalpy_kcal_per_mol": -13.5, "gibbs_energy_of_reaction_kcal_per_mol": -5.0}
{"reaction": "ON=Cc1ccnc2ccc(NCc3ccccc3)nc12 + C ⇌ CNc1ccc2nccc(C=NO)c2n1 + Cc1ccccc1", "type": "exchange of groups with methane", "reaction_enthalpy_kcal_per_mol": 4.2, "gibbs_energy_of_reaction_kcal_per_mol": 0.0}
{"reaction": "ON=Cc1ccncc1Cc1ccccn1 + ClCl ⇌ ON=Cc1ccncc1Cc1ncccc1Cl + Cl", "type": "chlorination of the aromatic ring", "reaction_enthalpy_kcal_per_mol": -28.2, "gibbs_energy_of_reaction_kcal_per_mol": -27.2}
{"reaction": "ON=Cc1ccncc1Cc1ccccn1 + ClCl ⇌ ON=Cc1ccncc1C(Cl)c1ccccn1 + Cl", "type": "chlorination of a saturated carbon", "reaction_enthalpy_kcal_per_mol": -25.8, "gibbs_energy_of_reaction_kcal_per_mol": -25.0}